## Computed heats of reaction (isolated molecules, 298.15 K, from a machine-learned potential, ±0.5 kcal/mol)

| reaction | heat of reaction (kcal/mol) | Gibbs energy of reaction (kcal/mol) |
| --- | --- | --- |
| N=CC=CC1CO1 + hydrogen ([H][H]) → N=CCCC1CO1 | -26.7 | -18.1 |
| N=CC=CC1CO1 + hydrogen chloride (Cl) → N=CCC(Cl)C1CO1 | -11.6 | -1.2 |
| N=CC=CC1CO1 + water (O) → N=CCC(O)C1CO1 | -10.6 | 1.2 |
| N=CC=CC1CO1 + 1,3-butadiene (C=CC=C) → N=CC1CC=CCC1C1CO1 | -37.1 | -22.4 |